Bond dissociation enthalpy by substituent, calculated (isolated molecules, 298.15 K, ±0.02 eV)

| substituent | molecule | product | bond dissociation enthalpy (eV) |
| --- | --- | --- | --- |
| nitro | O=C(CS)OC[N+](=O)[O-] | O=C([CH]S)OC[N+](=O)[O-] + [H] | 3.618 |
| trifluoromethyl | O=C(CS)OCC(F)(F)F | O=C([CH]S)OCC(F)(F)F + [H] | 3.631 |
| H | COC(=O)CS | COC(=O)[CH]S + [H] | 3.641 |
| vinyl | C=CCOC(=O)CS | C=CCOC(=O)[CH]S + [H] | 3.643 |
| 4-chlorophenyl | O=C(CS)OCc1ccc(Cl)cc1 | O=C([CH]S)OCc1ccc(Cl)cc1 + [H] | 3.644 |
| dimethylamino | CN(C)COC(=O)CS | CN(C)COC(=O)[CH]S + [H] | 3.644 |
| amino | NCOC(=O)CS | NCOC(=O)[CH]S + [H] | 3.645 |
| ethyl | CCCOC(=O)CS | CCCOC(=O)[CH]S + [H] | 3.645 |
| phenyl | O=C(CS)OCc1ccccc1 | O=C([CH]S)OCc1ccccc1 + [H] | 3.650 |
| isopropyl | CC(C)COC(=O)CS | CC(C)COC(=O)[CH]S + [H] | 3.651 |
| methoxycarbonyl | COC(=O)COC(=O)CS | COC(=O)COC(=O)[CH]S + [H] | 3.659 |
| acetyl | CC(=O)COC(=O)CS | CC(=O)COC(=O)[CH]S + [H] | 3.661 |